## Deprotonation enthalpies, calculated (isolated molecules, 298.15 K, ±0.03 eV)

### CC(C)(C)c1cccc2ccc(C(=O)O)cc12

| ion formed | atom | deprotonation enthalpy (eV) |
| --- | --- | --- |
| CC(C)(C)c1cccc2ccc(C(=O)[O-])cc12 | O | 14.637 |

### CC(C)(C)c1cccc2ccc(C(N)=O)cc12

| ion formed | atom | deprotonation enthalpy (eV) |
| --- | --- | --- |
| CC(C)(C)c1cccc2ccc(C([NH-])=O)cc12 | N | 15.211 |